Geometry and vibrations (calculated, gas phase, Å, at the energy minimum):

C=C[C@H]1[C@@H]2CC[C@H](N)C[C@H]2[C@@H](S)C[C@]1(F)N(C)/C=N\OC(F)F, C15H24F3N3OS

47
C15H24F3N3OS
F -4.7660 1.7351 -4.7139
C 1.2907 0.1424 0.8382
H -3.3122 -0.7665 -1.6891
H 3.7076 0.3273 2.2525
H 2.1118 -1.8387 0.8117
H -2.0545 -0.3215 0.8103
H 0.1663 -1.1361 -0.4554
H 2.1209 -0.5525 -3.5078
H 1.7953 1.1144 -1.7662
H 1.0650 -1.7502 -2.5780
H -0.3319 2.6441 3.5678
H 1.3431 -2.3946 4.3057
N 1.8865 -2.2425 3.4651
C 2.3785 -0.8622 3.4277
C 0.4942 -0.0914 -0.4570
C -0.7767 0.7732 -0.5051
H -1.4657 0.6517 2.8784
S -0.4115 2.6731 2.2334
C -1.6162 0.6756 0.7582
C -3.9237 0.7216 -5.0100
H 1.6611 1.1747 0.8354
C -2.2293 -0.8215 -1.7548
H 0.0011 -1.0617 2.0323
C 0.3994 -0.0396 2.0685
H 2.6658 -2.8876 3.5059
H 0.5363 -0.0638 4.2183
O -3.1624 0.3890 -3.9285
C 1.5151 -0.7671 -2.6393
N -2.0537 1.2969 -3.9117
C 2.4814 -0.8140 0.9011
C -0.8137 0.8928 2.0389
H -2.4297 1.3954 0.6717
C 3.2624 -0.6698 2.2009
H -1.8562 -1.4343 -0.9394
H -0.6215 1.9836 -2.7521
H 4.0875 -1.3859 2.2246
C 1.1976 0.0979 3.3600
C 1.3290 0.1383 -1.6810
H 1.5794 1.1184 3.4381
F -0.3653 2.0949 -0.6120
N -1.6121 0.5025 -1.6757
C -1.4182 1.2582 -2.7949
F -4.6835 -0.3496 -5.2854
H 3.1421 -0.6376 0.0520
H 2.9681 -0.6131 4.3183
H -1.9593 -1.3052 -2.6891
H -3.3225 1.0059 -5.8687

Frequencies (harmonic, cm-1): 12, 29, 35, 54, 62, 72, 77, 95, 110, 114, 128, 168, 179, 205, 209, 233, 241, 252, 259, 269, 287, 309, 320, 344, 364, 372, 390, 394, 418, 448, 474, 483, 500, 508, 525, 551, 570, 590, 618, 658, 668, 689, 719, 797, 820, 842, 865, 876, 893, 900, 919, 930, 939, 943, 945, 955, 968, 988, 1029, 1033, 1037, 1064, 1066, 1078, 1092, 1101, 1109, 1109, 1119, 1147, 1150, 1165, 1166, 1174, 1192, 1202, 1228, 1238, 1240, 1266, 1282, 1284, 1292, 1313, 1319, 1323, 1328, 1341, 1358, 1373, 1384, 1387, 1389, 1390, 1396, 1397, 1407, 1413, 1416, 1423, 1464, 1472, 1478, 1484, 1490, 1497, 1506, 1525, 1656, 1692, 1714, 2705, 2976, 2995, 3010, 3012, 3026, 3031, 3038, 3058, 3067, 3067, 3071, 3072, 3091, 3114, 3138, 3146, 3148, 3150, 3153, 3233, 3236, 3490, 3575
Zero-point energy: 10.624 eV
Entropy at 298.15 K (vibrations below 60 cm^-1 counted as 60): 674.9 J/(mol K)
Rotational constants (GHz): 0.498, 0.111, 0.103

CCCOC(=O)OCCc1ccccc1, C12H16O3

31
C12H16O3
C -0.5497 -3.3245 -4.1317
H -1.2551 -2.5250 -3.9157
C 0.6870 -0.4760 -1.3997
C -1.4963 3.0487 3.8850
H -0.8137 -3.7605 -5.0933
H -2.2919 3.7165 4.1846
C 0.5324 1.3190 3.1103
C -0.6290 1.3987 2.3408
C -0.0445 1.2893 -0.0647
C -1.6383 2.2733 2.7391
O -0.1612 0.5459 -1.2889
H 0.9944 -2.0353 -4.9162
H -1.8088 0.4588 0.8181
O 1.5225 -0.7949 -0.5927
H 1.3207 0.6395 2.8107
H -2.5458 2.3401 2.1522
H 1.5746 -3.6030 -4.3849
H 1.5805 2.0152 4.8458
H -0.3138 -0.3949 1.2166
H -0.5042 2.2500 -0.2811
H 1.0082 1.4331 0.1699
H -0.2263 3.5582 5.5391
H 2.3368 -1.8860 -2.8261
C 0.8777 -2.7980 -4.1451
H 1.1769 -2.9362 -2.0069
O 0.4535 -1.0823 -2.5594
C 0.6785 2.0928 4.2553
C 1.3000 -2.2178 -2.8174
C -0.3365 2.9604 4.6457
C -0.7589 0.5901 1.0800
H -0.6700 -4.0949 -3.3695

Frequencies (harmonic, cm-1): 21, 25, 29, 63, 74, 97, 116, 150, 177, 236, 263, 300, 318, 347, 367, 411, 452, 506, 526, 621, 629, 712, 718, 763, 778, 800, 810, 840, 862, 901, 924, 929, 960, 988, 990, 1006, 1019, 1050, 1051, 1074, 1084, 1114, 1139, 1159, 1173, 1184, 1199, 1233, 1253, 1283, 1312, 1316, 1327, 1333, 1344, 1365, 1388, 1417, 1422, 1442, 1488, 1489, 1494, 1505, 1507, 1518, 1522, 1534, 1634, 1656, 1794, 3043, 3046, 3058, 3059, 3083, 3088, 3110, 3114, 3120, 3133, 3147, 3169, 3170, 3186, 3196, 3208
Zero-point energy: 7.158 eV
Entropy at 298.15 K (vibrations below 60 cm^-1 counted as 60): 519.0 J/(mol K)
Rotational constants (GHz): 2.200, 0.191, 0.183

COc1c(C)cccc1OC(C)=O, C10H12O3

25
C10H12O3
C 1.1867 -0.7212 1.2642
C 0.4389 -0.3907 0.1304
H -1.2751 -2.3573 1.0261
C 1.3788 1.8451 0.1375
H -3.0095 1.6389 -2.9677
H 1.4441 2.8173 -0.3283
H -1.7837 0.4819 -3.5376
H 2.5861 0.0059 2.7057
H 2.7418 2.2707 1.7370
H 0.3655 -2.2260 2.5745
H -1.4098 2.1992 -3.5285
C 2.0976 1.5312 1.2842
C 2.0020 0.2595 1.8309
O -2.0790 1.2436 -0.6046
O -0.0693 1.1734 -1.6281
C 0.5614 0.8836 -0.4256
C -1.4234 1.2707 -1.6091
H 1.0054 -2.8498 1.0546
C -1.9496 1.4155 -3.0029
C 1.1607 -2.1097 1.8373
H -2.0605 -0.8237 0.5576
H -2.1390 -2.2370 -0.5176
O -0.3515 -1.2993 -0.5199
H 2.1044 -2.3240 2.3343
C -1.5230 -1.6977 0.1958

Frequencies (harmonic, cm-1): 58, 65, 71, 95, 119, 148, 178, 209, 231, 250, 293, 321, 329, 387, 492, 514, 538, 560, 579, 603, 647, 722, 763, 790, 833, 897, 925, 971, 982, 1020, 1044, 1057, 1066, 1070, 1106, 1179, 1184, 1206, 1248, 1268, 1277, 1302, 1318, 1409, 1414, 1463, 1481, 1487, 1494, 1498, 1509, 1516, 1518, 1525, 1634, 1655, 1816, 3041, 3049, 3066, 3109, 3129, 3134, 3142, 3153, 3178, 3182, 3199, 3214
Zero-point energy: 5.513 eV
Entropy at 298.15 K (vibrations below 60 cm^-1 counted as 60): 475.8 J/(mol K)
Rotational constants (GHz): 1.315, 0.670, 0.492

C#C[C@H]1CO[C@H](C(C)(C)C)C1, C10H16O

27
C10H16O
H -0.7329 1.7041 1.2578
H -0.4283 -2.9221 1.7182
C -0.4354 -1.8076 -0.7950
C 1.7538 -2.0408 0.3711
C -0.6645 1.7105 -0.8985
O 1.3218 0.5437 -0.6659
H 1.1317 0.3711 1.3774
H 1.1528 1.9583 -2.1196
C -0.3351 -1.8359 1.7060
H 1.2507 2.6118 -0.4656
H 0.2294 -1.5380 2.5913
H -0.5266 -2.8939 -0.8249
H -1.3377 -1.4154 1.7857
H -2.3814 5.0138 -0.9184
H -1.0672 1.0689 -1.6839
H 1.6557 -3.1270 0.3807
H 2.2844 -1.7467 -0.5319
H -1.6381 0.3784 0.5387
C 0.3736 -1.3880 0.4295
C 0.8476 1.8047 -1.0877
H 2.3572 -1.7478 1.2322
C -1.3501 2.9950 -0.9181
H 0.0563 -1.4811 -1.7102
H -1.4452 -1.3946 -0.7759
C -1.8948 4.0705 -0.9165
C -0.7347 0.9761 0.4485
C 0.5569 0.1320 0.4748

Frequencies (harmonic, cm-1): 36, 93, 115, 152, 212, 223, 253, 265, 282, 288, 320, 347, 383, 443, 486, 508, 519, 560, 646, 652, 704, 748, 863, 899, 935, 952, 954, 963, 983, 1023, 1031, 1059, 1073, 1095, 1110, 1126, 1191, 1248, 1258, 1269, 1290, 1310, 1312, 1338, 1351, 1388, 1398, 1403, 1405, 1430, 1485, 1493, 1496, 1500, 1512, 1515, 1524, 1529, 2175, 2993, 3004, 3027, 3029, 3033, 3062, 3079, 3098, 3100, 3104, 3109, 3120, 3124, 3131, 3134, 3464
Zero-point energy: 6.493 eV
Entropy at 298.15 K (vibrations below 60 cm^-1 counted as 60): 440.7 J/(mol K)
Rotational constants (GHz): 2.409, 0.640, 0.585

C#C[C@H]1CO[C@@H](C(C)(C)C)C1, C10H16O

27
C10H16O
H 1.1241 0.2976 -2.9849
H -1.4151 2.1952 1.5115
H 1.5420 2.3817 0.8470
C 0.4892 0.1241 -2.1190
H 0.6436 -0.6730 2.8279
C 0.2655 -1.3557 -1.8151
C 0.7760 -0.1427 0.1820
C -1.5779 -2.4811 -3.3705
C 1.2340 1.7679 1.6917
H -0.5783 0.5165 3.2765
C 0.1701 0.7579 1.2644
H 2.1159 1.2584 2.0839
H 1.2175 -1.8801 -1.9176
H -0.4750 0.6196 -2.2746
H -2.3171 -2.9229 -3.9911
C -0.7337 -1.9869 -2.6658
H 1.7032 -0.5638 0.5865
H -1.8706 0.8436 0.4843
H 0.0468 -2.2079 0.1964
C -0.2158 -0.1092 2.4604
H -1.1732 -1.0154 -0.2549
O 1.1454 0.6324 -0.9719
H -1.0050 -0.8176 2.2061
H 0.8453 2.4213 2.4737
C -0.1177 -1.2732 -0.3340
C -1.0499 1.5128 0.7433
H -0.7895 2.1006 -0.1363

Frequencies (harmonic, cm-1): 42, 73, 119, 154, 211, 218, 255, 260, 281, 295, 312, 348, 380, 443, 493, 514, 522, 546, 647, 652, 664, 768, 862, 903, 932, 951, 953, 962, 980, 1020, 1031, 1056, 1066, 1099, 1106, 1137, 1202, 1240, 1262, 1265, 1279, 1305, 1312, 1343, 1363, 1392, 1398, 1403, 1405, 1429, 1484, 1493, 1496, 1500, 1513, 1514, 1527, 1531, 2176, 3002, 3008, 3025, 3028, 3035, 3056, 3075, 3098, 3101, 3104, 3108, 3115, 3118, 3124, 3133, 3463
Zero-point energy: 6.490 eV
Entropy at 298.15 K (vibrations below 60 cm^-1 counted as 60): 442.9 J/(mol K)
Rotational constants (GHz): 2.291, 0.648, 0.597

COC(=O)CC(=O)NCO, C5H9NO4

19
C5H9NO4
C -0.4784 0.6389 -1.0078
C 2.1136 -1.4709 -2.5147
H -0.2053 1.6562 -1.2990
H -1.5705 1.6661 2.7983
H 2.9821 -0.8437 -2.3355
O 0.9090 -0.7158 -2.3159
H 0.5582 0.3212 1.3350
H 2.1373 -2.3205 -1.8385
C -1.0258 0.7241 2.7396
C 0.7782 -0.1860 -1.0994
H -1.2104 0.2875 -1.7276
H -0.2525 0.6979 3.5002
N -0.3851 0.6616 1.4454
C -1.1613 0.7308 0.3465
H 2.0795 -1.7994 -3.5460
H -2.6090 -0.2606 2.3540
O 1.5943 -0.3378 -0.2203
O -2.3700 0.9084 0.4054
O -1.8841 -0.3580 2.9804

Frequencies (harmonic, cm-1): 21, 54, 97, 124, 145, 163, 196, 257, 304, 376, 391, 481, 516, 586, 616, 678, 726, 765, 875, 930, 975, 1032, 1063, 1094, 1106, 1186, 1201, 1220, 1250, 1284, 1313, 1382, 1410, 1447, 1451, 1483, 1498, 1507, 1509, 1573, 1729, 1780, 3059, 3066, 3072, 3150, 3155, 3157, 3190, 3573, 3790
Zero-point energy: 4.154 eV
Entropy at 298.15 K (vibrations below 60 cm^-1 counted as 60): 431.0 J/(mol K)
Rotational constants (GHz): 3.052, 0.640, 0.575